Computed conformers (isolated molecules, atoms numbered as in the SMILES, hydrogens last, from a machine-learned potential, ±0.004 eV)

O=C(O[C@@H]1CCN1)[C@@H]1CCO[C@]2(C#Cc3ccnnc3)CNO[C@H]12

| conformer | shape | relative energy (eV) |
| --- | --- | --- |
| 1 | O1-C2-O3-C4 0°; C2-O3-C4-C5 174°; O1-C2-C8-C9 -178°; C2 on C8 equatorial; C13 on C12 axial; C21 on C12 equatorial; O23 on C24 axial | 0.000 |
| 2 | O1-C2-O3-C4 1°; C2-O3-C4-C5 172°; O1-C2-C8-C9 -7°; C2 on C8 equatorial; C13 on C12 axial; C21 on C12 equatorial; O23 on C24 axial | 0.009 |
| 3 | O1-C2-O3-C4 2°; C2-O3-C4-C5 175°; O1-C2-C8-C9 -1°; C2 on C8 equatorial; C13 on C12 axial; C21 on C12 equatorial; O23 on C24 axial | 0.015 |
| 4 | O1-C2-O3-C4 5°; C2-O3-C4-C5 -78°; O1-C2-C8-C9 -4°; C2 on C8 equatorial; C13 on C12 axial; C21 on C12 equatorial; O23 on C24 axial | 0.035 |
| 5 | O1-C2-O3-C4 -2°; C2-O3-C4-C5 -76°; O1-C2-C8-C9 -180°; C2 on C8 equatorial; C13 on C12 axial; C21 on C12 equatorial; O23 on C24 axial | 0.075 |

O=C(O[C@@H]1CCN1)c1ccncc1CCCc1ccncn1

| conformer | shape | relative energy (eV) |
| --- | --- | --- |
| 1 | O1-C2-O3-C4 2°; C2-O3-C4-C5 174°; O1-C2-C8-C9 145°; C12-C13-C14-C15 90°; C13-C14-C15-C16 67° | 0.000 |
| 2 | O1-C2-O3-C4 4°; C2-O3-C4-C5 171°; O1-C2-C8-C9 43°; C12-C13-C14-C15 -119°; C13-C14-C15-C16 54° | 0.000 |
| 3 | O1-C2-O3-C4 3°; C2-O3-C4-C5 173°; O1-C2-C8-C9 -153°; C12-C13-C14-C15 -107°; C13-C14-C15-C16 61° | 0.009 |
| 4 | O1-C2-O3-C4 0°; C2-O3-C4-C5 -76°; O1-C2-C8-C9 163°; C12-C13-C14-C15 -96°; C13-C14-C15-C16 68° | 0.047 |
| 5 | O1-C2-O3-C4 2°; C2-O3-C4-C5 -84°; O1-C2-C8-C9 -27°; C12-C13-C14-C15 108°; C13-C14-C15-C16 -176° | 0.049 |

O=C(O[C@@H]1CCN[C@@H](S)C1)c1ccccc1CCO

| conformer | shape | relative energy (eV) |
| --- | --- | --- |
| 1 | O1-C2-O3-C4 0°; C2-O3-C4-C5 -156°; N7-C8-S9-H27 80°; O1-C2-C11-C12 162°; C15-C16-C17-C18 -93°; O3 on C4 equatorial; S9 on C8 axial | 0.000 |
| 2 | O1-C2-O3-C4 -3°; C2-O3-C4-C5 -82°; N7-C8-S9-H27 71°; O1-C2-C11-C12 159°; C15-C16-C17-C18 13°; O3 on C4 equatorial; S9 on C8 axial | 0.101 |
| 3 | O1-C2-O3-C4 1°; C2-O3-C4-C5 -159°; N7-C8-S9-H27 150°; O1-C2-C11-C12 -155°; C15-C16-C17-C18 -102°; O3 on C4 equatorial; S9 on C8 axial | 0.121 |
| 4 | O1-C2-O3-C4 0°; C2-O3-C4-C5 -158°; N7-C8-S9-H27 155°; O1-C2-C11-C12 -7°; C15-C16-C17-C18 99°; O3 on C4 axial; S9 on C8 equatorial | 0.123 |
| 5 | O1-C2-O3-C4 -1°; C2-O3-C4-C5 -84°; N7-C8-S9-H27 -51°; O1-C2-C11-C12 158°; C15-C16-C17-C18 106°; O3 on C4 equatorial; S9 on C8 axial | 0.151 |

O=C(O[C@@H]1CCN[C@H](S)C1)c1ccccc1CCO

| conformer | shape | relative energy (eV) |
| --- | --- | --- |
| 1 | O1-C2-O3-C4 0°; C2-O3-C4-C5 -156°; N7-C8-S9-H27 -59°; O1-C2-C11-C12 172°; C15-C16-C17-C18 -104°; O3 on C4 equatorial; S9 on C8 equatorial | 0.000 |
| 2 | O1-C2-O3-C4 3°; C2-O3-C4-C5 -94°; N7-C8-S9-H27 -79°; O1-C2-C11-C12 128°; C15-C16-C17-C18 92°; O3 on C4 axial; S9 on C8 axial | 0.024 |
| 3 | O1-C2-O3-C4 3°; C2-O3-C4-C5 -156°; N7-C8-S9-H27 -60°; O1-C2-C11-C12 29°; C15-C16-C17-C18 -104°; O3 on C4 equatorial; S9 on C8 equatorial | 0.032 |
| 4 | O1-C2-O3-C4 1°; C2-O3-C4-C5 -83°; N7-C8-S9-H27 -59°; O1-C2-C11-C12 -163°; C15-C16-C17-C18 94°; O3 on C4 equatorial; S9 on C8 equatorial | 0.042 |
| 5 | O1-C2-O3-C4 -3°; C2-O3-C4-C5 -81°; N7-C8-S9-H27 -59°; O1-C2-C11-C12 157°; C15-C16-C17-C18 12°; O3 on C4 equatorial; S9 on C8 equatorial | 0.086 |

O=C(O[C@@H]1CCNC1)[C@@H]1C[C@@H]2SCCC[C@H]2CS1

| conformer | shape | relative energy (eV) |
| --- | --- | --- |
| 1 | O1-C2-O3-C4 2°; C2-O3-C4-C5 -168°; O1-C2-C9-C10 -96°; C2 on C9 equatorial; S12 on C11 equatorial; C15 on C16 equatorial; C10 on C11 equatorial; C17 on C16 equatorial | 0.000 |
| 2 | O1-C2-O3-C4 7°; C2-O3-C4-C5 -172°; O1-C2-C9-C10 32° | 0.090 |
| 3 | O1-C2-O3-C4 -6°; C2-O3-C4-C5 -74°; O1-C2-C9-C10 -127° | 0.154 |
| 4 | O1-C2-O3-C4 1°; C2-O3-C4-C5 -166°; O1-C2-C9-C10 -97° | 0.220 |
| 5 | O1-C2-O3-C4 0°; C2-O3-C4-C5 -168°; O1-C2-C9-C10 -106° | 0.221 |

O=C(O[C@@H]1CCNC1)[C@@H]1C[C@H]2SCCC[C@H]2CS1

| conformer | shape | relative energy (eV) |
| --- | --- | --- |
| 1 | O1-C2-O3-C4 4°; C2-O3-C4-C5 -174°; O1-C2-C9-C10 12°; C2 on C9 equatorial; S12 on C11 axial; C15 on C16 equatorial; C10 on C11 equatorial; C17 on C16 axial | 0.000 |
| 2 | O1-C2-O3-C4 -1°; C2-O3-C4-C5 -172°; O1-C2-C9-C10 -101°; C2 on C9 equatorial; S12 on C11 axial; C15 on C16 equatorial; C10 on C11 equatorial; C17 on C16 axial | 0.039 |
| 3 | O1-C2-O3-C4 -1°; C2-O3-C4-C5 -79°; O1-C2-C9-C10 112°; C2 on C9 equatorial; S12 on C11 axial; C15 on C16 equatorial; C10 on C11 equatorial; C17 on C16 axial | 0.042 |
| 4 | O1-C2-O3-C4 -4°; C2-O3-C4-C5 -82°; O1-C2-C9-C10 -131°; C2 on C9 equatorial; S12 on C11 axial; C15 on C16 equatorial; C10 on C11 equatorial; C17 on C16 axial | 0.053 |
| 5 | O1-C2-O3-C4 -2°; C2-O3-C4-C5 -76°; O1-C2-C9-C10 -155°; C2 on C9 equatorial; S12 on C11 axial; C15 on C16 equatorial; C10 on C11 equatorial; C17 on C16 axial | 0.080 |